# Bonds broken and formed, computed (isolated molecules, 298.15 K, bond dissociation enthalpies in kJ/mol, ±2 kJ/mol)

COc1noc(C)n1 + OO -> COO + Cc1nc(O)no1: ΔH -11.9 kJ/mol
  broken: O-C in COc1noc(C)n1 465.8, O-O in OO 209.5
  formed: O-O in COO 184.3, C-O in Cc1nc(O)no1 502.9